Vibrations, calculated (isolated molecules, harmonic)

CCO[C@@H]1C[C@@H](C)C[C@@H]1[C@H](C)CCC(=O)[C@@H]1CC[C@H](OC)SC1, C19H34O3S

Vibrational wavenumbers, cm⁻¹: 13, 19, 23, 37, 43, 49, 55, 81, 96, 110, 120, 140, 155, 162, 164, 177, 189, 214, 236, 250, 260, 266, 269, 285, 296, 298, 333, 344, 356, 364, 403, 415, 438, 462, 478, 488, 503, 529, 545, 593, 650, 699, 711, 722, 751, 789, 816, 821, 830, 835, 860, 876, 890, 908, 912, 922, 937, 948, 959, 967, 986, 994, 998, 1024, 1030, 1048, 1078, 1082, 1086, 1107, 1113, 1123, 1126, 1130, 1144, 1160, 1167, 1170, 1175, 1186, 1190, 1196, 1217, 1228, 1239, 1246, 1249, 1263, 1274, 1288, 1290, 1294, 1306, 1312, 1315, 1325, 1334, 1342, 1354, 1358, 1364, 1372, 1373, 1378, 1383, 1390, 1391, 1396, 1407, 1412, 1414, 1421, 1442, 1468, 1475, 1478, 1484, 1486, 1492, 1493, 1496, 1498, 1499, 1504, 1507, 1507, 1508, 1520, 1521, 1534, 1747, 2982, 3008, 3010, 3012, 3020, 3021, 3025, 3031, 3033, 3037, 3039, 3041, 3044, 3047, 3047, 3047, 3052, 3053, 3062, 3078, 3080, 3084, 3090, 3094, 3100, 3101, 3101, 3104, 3107, 3115, 3122, 3128, 3132, 3147
Zero-point energy: 320.4 kcal/mol
Entropy at 298.15 K (vibrations below 60 cm^-1 counted as 60): 719.1 J/(mol K)
Rotational constants (GHz): 0.492, 0.092, 0.086

CCO[C@@H]1C[C@H](C)C[C@@H]1[C@@H](C)CCC(=O)[C@@H]1CC[C@H](OC)SC1, C19H34O3S

Vibrational wavenumbers, cm⁻¹: 16, 20, 31, 42, 47, 50, 55, 85, 101, 109, 136, 138, 147, 152, 169, 188, 204, 211, 230, 237, 246, 262, 282, 291, 309, 319, 336, 343, 360, 402, 409, 426, 435, 455, 462, 498, 503, 522, 550, 570, 594, 663, 682, 713, 738, 779, 785, 807, 826, 853, 864, 883, 893, 901, 911, 923, 940, 940, 957, 964, 987, 990, 1001, 1041, 1052, 1054, 1070, 1078, 1084, 1098, 1107, 1111, 1134, 1140, 1143, 1149, 1168, 1172, 1175, 1185, 1190, 1196, 1214, 1220, 1228, 1238, 1250, 1251, 1261, 1275, 1288, 1296, 1314, 1326, 1328, 1329, 1337, 1351, 1353, 1354, 1368, 1372, 1382, 1389, 1390, 1392, 1393, 1397, 1407, 1415, 1416, 1418, 1422, 1467, 1474, 1475, 1478, 1485, 1489, 1491, 1494, 1496, 1499, 1502, 1503, 1505, 1514, 1518, 1520, 1521, 1759, 2981, 3008, 3009, 3011, 3020, 3026, 3028, 3034, 3037, 3037, 3038, 3042, 3046, 3046, 3049, 3053, 3055, 3062, 3080, 3085, 3088, 3088, 3090, 3094, 3098, 3101, 3102, 3104, 3106, 3112, 3115, 3126, 3135, 3147
Zero-point energy: 320.4 kcal/mol
Entropy at 298.15 K (vibrations below 60 cm^-1 counted as 60): 715.8 J/(mol K)
Rotational constants (GHz): 0.318, 0.141, 0.127

CN(C)c1nc(C(N)=O)c[nH]1, C6H10N4O

Vibrational wavenumbers, cm⁻¹: 25, 66, 124, 131, 181, 193, 205, 233, 268, 342, 370, 422, 462, 471, 553, 595, 642, 646, 693, 734, 761, 811, 948, 991, 1034, 1083, 1091, 1108, 1127, 1179, 1204, 1236, 1270, 1322, 1389, 1408, 1450, 1475, 1478, 1495, 1505, 1512, 1518, 1594, 1635, 1640, 1754, 2992, 3005, 3094, 3107, 3135, 3164, 3297, 3604, 3691, 3752
Zero-point energy: 107.5 kcal/mol
Entropy at 298.15 K (vibrations below 60 cm^-1 counted as 60): 436.5 J/(mol K)
Rotational constants (GHz): 2.690, 0.652, 0.533

CC(C)(C)CNc1cccc([N+](=O)[O-])c1, C11H16N2O2

Vibrational wavenumbers, cm⁻¹: 29, 38, 54, 75, 135, 166, 178, 214, 242, 246, 263, 273, 308, 341, 373, 398, 414, 419, 440, 460, 519, 552, 554, 610, 686, 689, 751, 772, 807, 840, 880, 913, 941, 947, 956, 959, 964, 971, 990, 1010, 1050, 1080, 1097, 1117, 1148, 1184, 1227, 1252, 1290, 1294, 1312, 1331, 1368, 1385, 1392, 1406, 1406, 1436, 1466, 1486, 1490, 1492, 1502, 1512, 1520, 1523, 1527, 1546, 1590, 1633, 1673, 2965, 3024, 3028, 3033, 3049, 3095, 3104, 3106, 3107, 3111, 3118, 3174, 3204, 3245, 3248, 3614
Zero-point energy: 163.5 kcal/mol
Entropy at 298.15 K (vibrations below 60 cm^-1 counted as 60): 510.7 J/(mol K)
Rotational constants (GHz): 1.163, 0.280, 0.238

CN(C)C[C@@](O)(C#N)c1ccc(Cl)cc1, C11H13ClN2O

Vibrational wavenumbers, cm⁻¹: 28, 40, 50, 90, 124, 141, 167, 216, 220, 237, 259, 290, 324, 360, 392, 403, 414, 435, 450, 466, 519, 543, 603, 640, 669, 719, 739, 766, 835, 846, 860, 932, 966, 977, 990, 1035, 1069, 1072, 1085, 1118, 1121, 1126, 1141, 1198, 1200, 1223, 1258, 1305, 1312, 1325, 1334, 1388, 1427, 1442, 1450, 1470, 1494, 1498, 1508, 1515, 1522, 1531, 1623, 1647, 2279, 2973, 2975, 3002, 3088, 3099, 3100, 3134, 3156, 3184, 3207, 3215, 3223, 3594
Zero-point energy: 140.6 kcal/mol
Entropy at 298.15 K (vibrations below 60 cm^-1 counted as 60): 510.0 J/(mol K)
Rotational constants (GHz): 1.186, 0.250, 0.231

NC(F)(F)n1ncnc1/C=C(\C(=O)O)c1onnc1S, C8H6F2N6O3S

Vibrational wavenumbers, cm⁻¹: 15, 34, 37, 59, 74, 100, 131, 168, 179, 198, 223, 230, 240, 251, 281, 313, 360, 367, 386, 409, 429, 463, 484, 523, 565, 609, 642, 665, 679, 702, 714, 733, 741, 746, 780, 802, 820, 865, 911, 912, 940, 967, 978, 1009, 1020, 1098, 1124, 1148, 1179, 1227, 1246, 1295, 1315, 1326, 1351, 1396, 1420, 1427, 1435, 1468, 1488, 1560, 1587, 1641, 1659, 1782, 2691, 3208, 3236, 3285, 3553, 3657
Zero-point energy: 102.3 kcal/mol
Entropy at 298.15 K (vibrations below 60 cm^-1 counted as 60): 565.9 J/(mol K)
Rotational constants (GHz): 0.570, 0.192, 0.153